## Isomers (computed, isolated molecules, 298.15 K)

### C14H20N4O4 (±0.014 eV)

| isomer | ΔH relative to the lowest isomer listed (eV) |
| --- | --- |
| C[C@H]1CC[C@H](NCc2ncnnc2C(=O)OCC(=O)O)CC1 | 0.091 |
| C[C@H]1CC[C@@H](NCc2ncnnc2C(=O)OCC(=O)O)CC1 | 0.000 |

### C10H17ClS (±0.01 eV)

| isomer | ΔH relative to the lowest isomer listed (eV) |
| --- | --- |
| CS[C@@H]1C[C@@H](Cl)CC[C@H]1C1CC1 | 0.005 |
| CS[C@@H]1C[C@H](Cl)CC[C@H]1C1CC1 | 0.005 |
| CS[C@@H]1C[C@H](Cl)CC[C@@H]1C1CC1 | 0.037 |
| CS[C@@H]1C[C@@H](Cl)CC[C@@H]1C1CC1 | 0.000 |

### C15H15NO (±0.012 eV)

| isomer | ΔH relative to the lowest isomer listed (eV) |
| --- | --- |
| O/N=C(\CCc1ccccc1)c1ccccc1 | 0.000 |
| O/N=C(/CCc1ccccc1)c1ccccc1 | 0.106 |

### C5H4N2O4 (±0.009 eV)

| isomer | ΔH relative to the lowest isomer listed (eV) |
| --- | --- |
| N#CC(=O)/C=C\[C@@H](O)[N+](=O)[O-] | 0.147 |
| N#CC(=O)/C=C/[C@@H](O)[N+](=O)[O-] | 0.000 |

### C5H10O (±0.007 eV)

| isomer | ΔH relative to the lowest isomer listed (eV) |
| --- | --- |
| CC/C=C(/C)O | 0.000 |
| CC/C=C(\C)O | 0.041 |

### C20H35ClN2 (±0.014 eV)

| isomer | ΔH relative to the lowest isomer listed (eV) |
| --- | --- |
| CC(C)(C)[C@@H]1CCC[C@H](Cl)[C@@]1(C)/C=N\[C@@H]1NCC[C@@H]2CCC[C@@H]21 | 0.364 |
| CC(C)(C)[C@@H]1CCC[C@@H](Cl)[C@@]1(C)/C=N/[C@@H]1NCC[C@@H]2CCC[C@@H]21 | 0.000 |
| CC(C)(C)[C@@H]1CCC[C@@H](Cl)[C@@]1(C)/C=N\[C@H]1NCC[C@H]2CCC[C@@H]21 | 0.531 |
| CC(C)(C)[C@@H]1CCC[C@@H](Cl)[C@@]1(C)/C=N/[C@H]1NCC[C@@H]2CCC[C@@H]21 | 0.172 |

### C11H11NSi (±0.02 eV)

| isomer | ΔH relative to the lowest isomer listed (eV) |
| --- | --- |
| [SiH3]c1cccc(-c2ccncc2)c1 | 0.000 |
| C=C(/C=C/[SiH3])c1ccc(C#N)cc1 | 1.115 |
| C#CCC[SiH2]c1ccc(C#N)cc1 | 1.619 |
| CC#C[SiH2]Cc1ccc(C#N)cc1 | 0.982 |
| C=C([SiH3])/C=C/c1ccc(C#N)cc1 | 1.042 |
| [SiH3]c1ccc(-c2ccncc2)cc1 | 0.000 |

### C14H23BrO (±0.011 eV)

| isomer | ΔH relative to the lowest isomer listed (eV) |
| --- | --- |
| CC(=O)[C@@]12CC[C@H]1C[C@@H](Br)C[C@@H]2C(C)(C)C | 0.539 |
| CC(=O)[C@@]12CC[C@@H]1C[C@@H](Br)C[C@H]2C(C)(C)C | 0.032 |
| CC(=O)[C@@]12CC[C@@H]1C[C@H](Br)C[C@H]2C(C)(C)C | 0.087 |
| CC(=O)[C@@]12CC[C@@H]1C[C@@H](Br)C[C@@H]2C(C)(C)C | 0.000 |